## Computed conformers (gas phase, atoms numbered as in the SMILES, hydrogens last, ±0.4 kJ/mol)

### COCCc1nnc(B(O)O[C@@H](C#N)[N+](=O)[O-])s1

conformer  shape                                                                                                                     relative energy (kJ/mol)
1          C1-O2-C3-C4 -174°; O2-C3-C4-C5 67°; C3-C4-C5-N6 128°; N7-C8-B9-O10 0°; C8-B9-O10-H26 -1°                                  0.0
2          C1-O2-C3-C4 -174°; O2-C3-C4-C5 67°; C3-C4-C5-N6 128°; N7-C8-B9-O10 174°; C8-B9-O10-H26 179°                               2.6
3          C1-O2-C3-C4 77°; O2-C3-C4-C5 63°; C3-C4-C5-N6 130°; N7-C8-B9-O10 -1°; C8-B9-O10-H26 -1°                                   6.8
4          C1-O2-C3-C4 -175°; O2-C3-C4-C5 67°; C3-C4-C5-N6 133°; N7-C8-B9-O10 3°; C8-B9-O10-H26 0°; hydrogen bond O10-H···N7 2.25 Å  21.1

### COCCn1cc(O)cn1

conformer  shape                                                                      relative energy (kJ/mol)
1          C1-O2-C3-C4 173°; O2-C3-C4-N5 -69°; C3-C4-N5-C6 85°; C6-C7-O8-H19 180°     0.0
2          C1-O2-C3-C4 174°; O2-C3-C4-N5 -70°; C3-C4-N5-C6 81°; C6-C7-O8-H19 0°       0.9
3          C1-O2-C3-C4 100°; O2-C3-C4-N5 -63°; C3-C4-N5-C6 100°; C6-C7-O8-H19 176°    2.3
4          C1-O2-C3-C4 176°; O2-C3-C4-N5 178°; C3-C4-N5-C6 -103°; C6-C7-O8-H19 -179°  3.4
5          C1-O2-C3-C4 -175°; O2-C3-C4-N5 -177°; C3-C4-N5-C6 107°; C6-C7-O8-H19 2°    5.5

### COCN(C#N)[C@@H](NC(C)(C)C)c1ncno1

conformer  shape                                                                                                                      relative energy (kJ/mol)
1          C1-O2-C3-N4 69°; O2-C3-N4-C5 -155°; C3-N4-C7-N8 72°; N4-C7-N8-C9 -140°; C7-N8-C9-C10 -51°                                  0.0
2          C1-O2-C3-N4 -72°; O2-C3-N4-C5 145°; C3-N4-C7-N8 170°; N4-C7-N8-C9 -72°; C7-N8-C9-C10 74°                                   6.1
3          C1-O2-C3-N4 74°; O2-C3-N4-C5 -99°; C3-N4-C7-N8 136°; N4-C7-N8-C9 -92°; C7-N8-C9-C10 -63°; hydrogen bond N8-H···N14 2.23 Å  6.9
4          C1-O2-C3-N4 -66°; O2-C3-N4-C5 132°; C3-N4-C7-N8 152°; N4-C7-N8-C9 -145°; C7-N8-C9-C10 -51°                                 11.2
5          C1-O2-C3-N4 -66°; O2-C3-N4-C5 -69°; C3-N4-C7-N8 67°; N4-C7-N8-C9 -144°; C7-N8-C9-C10 70°                                   13.9

### COCN(C(=O)O)c1nn[nH]n1

conformer  shape                                                                                                                  relative energy (kJ/mol)
1          C1-O2-C3-N4 -72°; O2-C3-N4-C5 102°; C3-N4-C5-O6 2°; N4-C5-O7-H18 1°; C3-N4-C8-N9 176°; hydrogen bond O7-H···N9 1.74 Å  0.0
2          C1-O2-C3-N4 -177°; O2-C3-N4-C5 91°; C3-N4-C5-O6 7°; N4-C5-O7-H18 3°; C3-N4-C8-N9 174°; hydrogen bond O7-H···N9 1.74 Å  7.5
3          C1-O2-C3-N4 -73°; O2-C3-N4-C5 100°; C3-N4-C5-O6 2°; N4-C5-O7-H18 2°; C3-N4-C8-N9 -8°; hydrogen bond O7-H···N12 1.77 Å  8.5
4          C1-O2-C3-N4 71°; O2-C3-N4-C5 81°; C3-N4-C5-O6 3°; N4-C5-O7-H18 -2°; C3-N4-C8-N9 178°; hydrogen bond O7-H···N9 1.74 Å   8.7
5          C1-O2-C3-N4 179°; O2-C3-N4-C5 91°; C3-N4-C5-O6 8°; N4-C5-O7-H18 3°; C3-N4-C8-N9 -9°; hydrogen bond O7-H···N12 1.78 Å   14.1

### COCN(C(C)=O)c1coc(S(=O)(=O)NCOc2cnccn2)c1

conformer  shape                                                                                            relative energy (kJ/mol)
1          C1-O2-C3-N4 68°; O2-C3-N4-C5 -113°; C3-N4-C5-C6 0°; C3-N4-C8-C9 175°; O10-C11-S12-O13 54°        0.0
2          C1-O2-C3-N4 176°; O2-C3-N4-C5 88°; C3-N4-C5-C6 2°; C3-N4-C8-C9 -173°; O10-C11-S12-O13 45°        1.7
3          C1-O2-C3-N4 -71°; O2-C3-N4-C5 102°; C3-N4-C5-C6 -174°; C3-N4-C8-C9 -103°; O10-C11-S12-O13 -178°  7.7
4          C1-O2-C3-N4 68°; O2-C3-N4-C5 -114°; C3-N4-C5-C6 1°; C3-N4-C8-C9 172°; O10-C11-S12-O13 78°        11.5
5          C1-O2-C3-N4 -68°; O2-C3-N4-C5 109°; C3-N4-C5-C6 6°; C3-N4-C8-C9 21°; O10-C11-S12-O13 72°         25.2

### COCN(C)[C@@H](CO)N(C(C)=O)c1nnncc1SCN(C)C

conformer  shape                                                                                                                       relative energy (kJ/mol)
1          C1-O2-C3-N4 179°; O2-C3-N4-C5 63°; C3-N4-C6-C7 163°; N4-C6-C7-O8 172°; C6-C7-O8-H35 -82°; hydrogen bond O8-H···N14 2.10 Å   0.0
2          C1-O2-C3-N4 -179°; O2-C3-N4-C5 -65°; C3-N4-C6-C7 31°; N4-C6-C7-O8 171°; C6-C7-O8-H35 -82°; hydrogen bond O8-H···N14 2.12 Å  0.0
3          C1-O2-C3-N4 -66°; O2-C3-N4-C5 -65°; C3-N4-C6-C7 159°; N4-C6-C7-O8 50°; C6-C7-O8-H35 37°; hydrogen bond O8-H···N14 1.90 Å    6.0
4          C1-O2-C3-N4 -175°; O2-C3-N4-C5 -63°; C3-N4-C6-C7 -48°; N4-C6-C7-O8 -56°; C6-C7-O8-H35 79°; hydrogen bond O8-H···O2 1.96 Å   6.7
5          C1-O2-C3-N4 65°; O2-C3-N4-C5 71°; C3-N4-C6-C7 144°; N4-C6-C7-O8 -64°; C6-C7-O8-H35 51°                                      8.9